**Computed isomers of C12H21N4P (gas phase, 298.15 K, ±1.1 kJ/mol)**

isomer: enthalpy above the lowest of these (kJ/mol)
- CP(C)[C@H]1CCN[C@@H]1CN1CCc2[nH]ncc21: 0.0
- CP(C)[C@H]1CCN[C@H]1CN1CCc2[nH]ncc21: 2.7